Geometry, calculated (isolated molecules, Å, at the energy minimum)

**CN[C@H](S[C@@H]1CCSC1)/C(=N\c1cc(Cl)cc(Cl)c1)c1ncn[nH]1, C15H17Cl2N5S2**

Rotational constants (GHz): 0.199, 0.145, 0.111

41
CN[C@H](S[C@@H]1CCSC1)/C(=N\c1cc(Cl)cc(Cl)c1)c1ncn[nH]1
C -3.1899 -0.4271 -1.9756
N -1.7830 -0.7541 -2.1546
C -0.9282 -0.2494 -1.1299
S -0.8368 1.6126 -1.0668
C -0.0218 1.8238 0.5407
C -0.5468 3.0258 1.3171
C 0.3215 3.1179 2.5671
S 2.0134 2.6337 2.0595
C 1.4814 2.0443 0.4214
C 0.4795 -0.7691 -1.2824
N 1.1804 -1.3565 -0.3859
C 0.6152 -1.7254 0.8505
C 1.1455 -1.1879 2.0231
C 0.5962 -1.5687 3.2384
Cl 1.2097 -0.8655 4.6926
C -0.4332 -2.4980 3.3246
C -0.9158 -3.0404 2.1416
Cl -2.1898 -4.2064 2.2127
C -0.4137 -2.6663 0.9034
C 1.1634 -0.5185 -2.5587
N 0.6324 -0.0847 -3.6912
C 1.6983 -0.0629 -4.5312
N 2.8425 -0.4509 -3.9916
N 2.4752 -0.7399 -2.7309
H -3.3909 0.6475 -1.9664
H -3.5361 -0.8465 -1.0308
H -3.7594 -0.8880 -2.7785
H -1.4348 -0.4822 -3.0665
H -1.3217 -0.5503 -0.1605
H -0.2139 0.9224 1.1282
H -0.4346 3.9261 0.7099
H -1.6004 2.9113 1.5678
H 0.3484 4.1218 2.9821
H -0.0229 2.4266 3.3345
H 2.0195 1.1316 0.1740
H 1.6899 2.7938 -0.3404
H 1.9478 -0.4644 1.9908
H -0.8387 -2.7933 4.2794
H -0.8103 -3.0948 -0.0061
H 1.6347 0.2444 -5.5594
H 3.1279 -1.0920 -2.0523

**CN[C@H](Sc1ccnnn1)c1[nH]c(OC(C)(C)CN)nc1C, C13H21N7OS**

Rotational constants (GHz): 0.648, 0.104, 0.102

43
CN[C@H](Sc1ccnnn1)c1[nH]c(OC(C)(C)CN)nc1C
C -2.6843 1.3221 1.6127
N -2.6819 0.0328 0.9195
C -2.1187 0.1673 -0.4144
S -2.3388 -1.3919 -1.3550
C -4.0503 -1.3802 -1.6862
C -4.6059 -2.3796 -2.4867
C -5.9559 -2.2778 -2.6955
N -6.6990 -1.2846 -2.1716
N -6.1178 -0.3779 -1.4270
N -4.8112 -0.4090 -1.1721
C -0.6606 0.4151 -0.3333
N 0.1163 -0.2644 0.5944
C 1.3865 0.1689 0.4230
O 2.3184 -0.3290 1.2353
C 3.7064 0.1157 1.1288
C 4.2801 -0.2396 -0.2306
C 3.8028 1.6016 1.4270
C 4.3805 -0.6710 2.2468
N 4.2753 -2.1086 2.0326
N 1.4964 1.0453 -0.5428
C 0.2052 1.2063 -1.0296
C -0.0718 2.1255 -2.1652
H -1.6599 1.6421 1.7951
H -3.1838 1.2013 2.5707
H -3.1944 2.1088 1.0454
H -3.6450 -0.2598 0.8062
H -2.6000 0.9485 -1.0129
H -4.0090 -3.1730 -2.9117
H -6.5018 -2.9905 -3.2969
H -0.2347 -0.8545 1.3280
H 3.7855 0.3289 -1.0125
H 4.1742 -1.3049 -0.4166
H 5.3432 0.0024 -0.2336
H 4.8536 1.8870 1.4785
H 3.3178 2.1828 0.6487
H 3.3365 1.8258 2.3863
H 5.4362 -0.3979 2.2493
H 3.9468 -0.3344 3.1956
H 3.3051 -2.3875 2.0937
H 4.7730 -2.6054 2.7580
H 0.3429 3.1123 -1.9642
H 0.3846 1.7548 -3.0828
H -1.1423 2.2265 -2.3346

**CN[C@H](c1cc(Cl)c2cc(OC)cnc2c1)[C@H](OC)C(N)=O, C15H18ClN3O3**

Rotational constants (GHz): 0.447, 0.154, 0.135

40
CN[C@H](c1cc(Cl)c2cc(OC)cnc2c1)[C@H](OC)C(N)=O
C -4.4606 0.4793 -0.4649
N -3.1160 0.6031 0.0731
C -2.0899 0.1274 -0.8359
C -0.8204 -0.2700 -0.1162
C 0.0906 -1.1363 -0.7629
C 1.2737 -1.4762 -0.1620
Cl 2.3579 -2.5480 -0.9947
C 1.6311 -0.9818 1.1146
C 2.8418 -1.3044 1.7761
C 3.0615 -0.7610 3.0124
O 4.1552 -0.9561 3.7849
C 5.1566 -1.8024 3.2492
C 2.0782 0.0963 3.5793
N 0.9562 0.4087 2.9923
C 0.7078 -0.1197 1.7543
C -0.5095 0.2227 1.1276
C -1.7707 1.1600 -1.9566
O -1.0060 0.6019 -3.0079
C -1.7876 -0.0924 -3.9589
C -1.0240 2.3405 -1.3558
N 0.2246 2.5342 -1.8130
O -1.5533 3.0316 -0.4986
H -4.6118 0.9644 -1.4387
H -4.7110 -0.5762 -0.5721
H -5.1637 0.9190 0.2384
H -2.9214 1.5731 0.2962
H -2.4836 -0.7623 -1.3359
H -0.1399 -1.5371 -1.7391
H 3.5501 -1.9613 1.2966
H 4.7658 -2.8058 3.0738
H 5.5492 -1.3978 2.3151
H 5.9458 -1.8413 3.9915
H 2.2725 0.5165 4.5591
H -1.1858 0.8737 1.6604
H -2.7168 1.5480 -2.3482
H -2.5459 0.5646 -4.3920
H -1.1121 -0.4274 -4.7401
H -2.2830 -0.9622 -3.5209
H 0.7846 3.2500 -1.3886
H 0.6099 1.9050 -2.4921